Tautomeric equilibria, computed (isolated molecules, 298.15 K, ±2 kJ/mol)

| tautomer A | tautomer B | ΔH (A to B) (kJ/mol) | ΔG (A to B) (kJ/mol) |
| --- | --- | --- | --- |
| C=C(O)Nc1cccc2cc(C(C)(C)C)[nH]c12 | CC(=O)Nc1cccc2cc(C(C)(C)C)[nH]c12 | -105.3 | -106.8 |
| CC(O)=Nc1cccc2cc(C(C)(C)C)[nH]c12 | CC(=O)Nc1cccc2cc(C(C)(C)C)[nH]c12 | -49.1 | -50.1 |
| CCC=C(O)CC=CCO | CCCC(=O)C=CCCO | -50.6 | -48.9 |
| CCC=C(O)C=CCCO | CCCC(=O)C=CCCO | -36.5 | -32.3 |
| CCCC(=O)CC=CCO | CCCC(=O)C=CCCO | -11.8 | -11.2 |
| CCCC(O)=CC=CCO | CCCC(=O)C=CCCO | -35.5 | -30.1 |
| CCNC(O)=COC | CCNC(=O)COC | -111.1 | -113.3 |
| CCN=C(O)COC | CCNC(=O)COC | -63.7 | -63.7 |
| C=C(O)Oc1ccc(C(C)C)cn1 | CC(=O)Oc1ccc(C(C)C)cn1 | -86.0 | -90.9 |
| C=C(O)Nc1ccc2c(OC)c[nH]c2c1 | COc1c[nH]c2cc(NC(C)=O)ccc12 | -104.7 | -106.6 |
| COc1c[nH]c2cc(N=C(C)O)ccc12 | COc1c[nH]c2cc(NC(C)=O)ccc12 | -46.6 | -48.5 |
| CN(CF)C(O)=Cc1ccccc1 | CN(CF)C(=O)Cc1ccccc1 | -78.7 | -82.7 |
| CC1=CC=CNC1=Cc1ccccc1 | Cc1cccnc1Cc1ccccc1 | -70.4 | -71.2 |
| NC(O)=c1ccc2c(c1)N=CC=2F | NC(=O)c1ccc2c(F)c[nH]c2c1 | -144.8 | -144.2 |
| NC(=O)C1C=CC2=C(F)C=NC2=C1 | NC(=O)c1ccc2c(F)c[nH]c2c1 | -130.7 | -129.3 |
| N=C(O)c1ccc2c(F)c[nH]c2c1 | NC(=O)c1ccc2c(F)c[nH]c2c1 | -48.1 | -49.3 |
| N=C(O)C1C=CC2=C(F)C=NC2=C1 | NC(=O)c1ccc2c(F)c[nH]c2c1 | -182.1 | -182.2 |